Bonds broken and formed (calculated, isolated molecules, 298.15 K, bond dissociation enthalpies in kcal/mol, machine-learned potential, ±0.5 kcal/mol):

N=C=NCC=O + OO -> O=CO + N=C=NCO
Broken: C-C in N=C=NCC=O 75.9, O-O in OO 50.1
Formed: C-O in O=CO 109.2, C-O in N=C=NCO 89.6
ΔH = 126.0 - 198.8 = -72.8 kcal/mol

N=C=NCCC(=O)O + [H][H] -> O=CO + CCN=C=N
Broken: C-C in N=C=NCCC(=O)O 94.7, H-H in [H][H] 104.1
Formed: C-H in O=CO 98.4, C-H in CCN=C=N 102.6
ΔH = 198.8 - 201.0 = -2.2 kcal/mol

N=C=NCCCl + C -> CCCN=C=N + Cl
Broken: C-Cl in N=C=NCCCl 85.8, C-H in C 104.7
Formed: C-C in CCCN=C=N 90.9, Cl-H in Cl 103.0
ΔH = 190.5 - 193.9 = -3.4 kcal/mol